Computed isomers (gas phase, 298.15 K):

C6H11BO5 (±2 kJ/mol)

isomer: enthalpy above the lowest of these (kJ/mol)
C=C[C@@H](OC(=O)CCO)B(O)O: 48
C=C[C@@H](CO)OC(=O)CB(O)O: 10
COC[C@@H]1C(=O)OC[C@H]1B(O)O: 0

C15H26BrNS (±1.2 kJ/mol)

CS[C@@H]1CC[C@@H](Br)[C@H]2C[C@H]3CCNCC[C@@H]3C[C@H]21: 37
CS[C@@H]1CC[C@@H](Br)[C@H]2C[C@@H]3CCNCC[C@@H]3C[C@@H]21: 6
CS[C@@H]1CC[C@@H](Br)[C@H]2C[C@H]3CCNCC[C@@H]3C[C@@H]21: 0
CS[C@@H]1CC[C@@H](Br)[C@H]2C[C@H]3CCNCC[C@H]3C[C@H]21: 27

C11H13NO2 (±1 kJ/mol)

NC(=O)/C=C\c1cccc(CCO)c1: 7
NC(=O)/C=C/c1cccc(CCO)c1: 0

C10H18Si (±2 kJ/mol)

C=C(C)/C=C/C=C/[Si](C)(C)C: 57
C=C(C)C=C=CC[Si](C)(C)C: 120
C=C[C@@H]([SiH3])C[C@H](C=C)C1CC1: 269
C=C(/C=C/[Si](C)(C)C)C1CC1: 113
C=CC/C=C/C(=C)[Si](C)(C)C: 98
C=C(C)/C=C/C(=C)[Si](C)(C)C: 66
C[Si](C)(C)C1=C[C@@H]2CC[C@H]1C2: 0
C=CCCC=C=C[Si](C)(C)C: 139
C=CCC(=C)/C=C/[Si](C)(C)C: 90
C=C[C@@H]1CCC=C1[Si](C)(C)C: 32
C=C/C=C(\C1CC1)[Si](C)(C)C: 124
C#C[C@@H]1CC[C@H]([Si](C)(C)C)C1: 103

C7H14N2O3S (±1 kJ/mol)

CCO[C@@]1([N+](=O)[O-])C[C@H](SC)CN1: 0
CCO[C@@]1([N+](=O)[O-])C[C@@H](SC)CN1: 1

C10H16FNO (±1 kJ/mol)

C[C@@H]1C[C@@H]2CN(C=O)C[C@H]2[C@H](F)C1: 2
C[C@@H]1C[C@@H]2CN(C=O)C[C@H]2[C@@H](F)C1: 4
C[C@@H]1C[C@H]2CN(C=O)C[C@@H]2[C@@H](F)C1: 10
C[C@@H]1C[C@@H]2CN(C=O)C[C@@H]2[C@@H](F)C1: 0

C8H15N (±0.8 kJ/mol)

C1CC[C@@H]2CN[C@@H]2CC1: 0
C1CC[C@@H]2CN[C@H]2CC1: 9

C12H14O3 (±1 kJ/mol)

CO[C@@H]1CC[C@H](Oc2ccccc2)C1=O: 1
CO[C@@H]1CC[C@@H](Oc2ccccc2)C1=O: 0